Calculated geometry (isolated molecules, Å, at the energy minimum)

26
C11H11NO3
C 0.51 3.06 -0.55
H -2.08 -1.45 -2.16
C -2.30 -1.13 -0.06
C -0.34 -0.53 -1.27
H -2.34 -0.71 2.03
C 0.23 -0.05 -0.09
H 0.21 -0.47 -2.20
H 1.51 3.49 1.26
C 2.45 -1.83 0.44
N -3.65 -1.70 -0.04
H 1.47 -2.25 0.35
H 0.22 2.35 -1.31
O -4.23 -1.75 1.03
H 3.68 -0.12 0.34
C -1.76 -0.65 1.12
H -0.04 0.26 2.01
O 1.81 1.56 0.83
C -1.62 -1.07 -1.26
H 0.17 4.08 -0.65
C -0.48 -0.12 1.10
H 3.27 -2.49 0.68
O -4.12 -2.09 -1.11
H 1.86 0.88 -1.11
C 1.26 2.76 0.51
C 2.68 -0.53 0.25
C 1.64 0.50 -0.11

Structure: C=CO[C@@H](C=C)c1ccc([N+](=O)[O-])cc1

24
C11H12O
H 3.52 0.79 -1.68
O 0.26 0.21 -2.15
H 0.38 -2.09 3.48
C 0.24 -0.12 2.64
H 0.08 1.70 1.52
H -1.97 1.50 -2.26
H 0.12 1.80 -0.86
C 0.08 0.62 1.48
H 2.21 1.22 -0.45
H 0.10 -3.23 1.30
C -1.78 0.99 -1.32
C 0.25 -1.51 2.58
C -0.09 -0.01 0.25
H -2.64 0.08 0.38
C 0.09 -2.15 1.36
H -3.82 0.79 -0.86
H 0.37 0.38 3.59
C 2.48 0.81 -1.41
H 1.92 -0.15 -3.21
C -0.08 -1.40 0.19
C -2.80 0.59 -0.56
C -0.33 0.80 -0.99
C 1.61 0.29 -2.27
H -0.20 -1.90 -0.76

Structure: C=CO[C@@H](C=C)c1ccccc1

14
C5H7ClO
H -1.34 1.94 0.78
O -0.99 -0.58 0.15
H 0.95 -1.53 -1.60
H 1.67 1.78 1.38
H 0.94 0.07 -0.11
C 0.24 -2.21 -1.15
C -0.32 1.58 0.74
C -0.08 0.43 -0.17
H -1.45 -2.52 0.08
C -0.73 -1.83 -0.32
H 0.47 2.99 2.09
Cl -0.32 0.98 -1.88
H 0.31 -3.25 -1.41
C 0.66 2.15 1.44

Structure: C=CO[C@@H](Cl)C=C